Computed reaction thermochemistry (isolated molecules, 298.15 K, ±1.1 kcal/mol)

| reaction | type | ΔH (kcal/mol) | ΔG (kcal/mol) |
| --- | --- | --- | --- |
| C#Cc1cc(Cl)cc(CB(O)OCCc2ncc3[nH]ncc3n2)c1 + hydrogen chloride (Cl) = C#Cc1cccc(CB(O)OCCc2ncc3[nH]ncc3n2)c1 + chlorine (ClCl) | reverse of the chlorination of the aromatic ring | 23.3 | 24.0 |
| C#Cc1cccc(C(Cl)B(O)OCCc2ncc3[nH]ncc3n2)c1 + hydrogen chloride (Cl) = C#Cc1cccc(CB(O)OCCc2ncc3[nH]ncc3n2)c1 + chlorine (ClCl) | reverse of the chlorination of a saturated carbon | 24.9 | 24.5 |
| C#Cc1cccc(CB(O)OCCc2nc([N+](=O)[O-])c3[nH]ncc3n2)c1 + water (O) = C#Cc1cccc(CB(O)OCCc2ncc3[nH]ncc3n2)c1 + nitric acid (O[N+](=O)[O-]) | reverse of the nitration of the aromatic ring with nitric acid | 21.7 | 20.9 |
| acetylene (C#C) + Cc1cccc(CB(O)OCCc2ncc3[nH]ncc3n2)c1 = C#Cc1cccc(CB(O)OCCc2ncc3[nH]ncc3n2)c1 + methane (C) | reverse of the exchange of groups with methane | -10.8 | -9.3 |
| C#Cc1cccc(CB(O)OC(Cl)Cc2ncc3[nH]ncc3n2)c1 + hydrogen chloride (Cl) = C#Cc1cccc(CB(O)OCCc2ncc3[nH]ncc3n2)c1 + chlorine (ClCl) | reverse of the chlorination of a saturated carbon | 29.1 | 29.2 |
| C#Cc1cccc(CB(O)OCCc2nc(Cl)c3[nH]ncc3n2)c1 + hydrogen chloride (Cl) = C#Cc1cccc(CB(O)OCCc2ncc3[nH]ncc3n2)c1 + chlorine (ClCl) | reverse of the chlorination of the aromatic ring | 30.2 | 30.1 |
| C=Cc1cccc(CB(O)OCCc2ncc3[nH]ncc3n2)c1 = C#Cc1cccc(CB(O)OCCc2ncc3[nH]ncc3n2)c1 + hydrogen ([H][H]) | reverse of the hydrogenation of the C#C bond to C=C | 33.9 | 26.5 |
| C#Cc1cccc(C)c1 + CB(O)OCCc1ncc2[nH]ncc2n1 = C#Cc1cccc(CB(O)OCCc2ncc3[nH]ncc3n2)c1 + methane (C) | reverse of the exchange of groups with methane | -10.4 | -4.0 |
| C#Cc1ccc([N+](=O)[O-])c(CC2CCCC(CC3CSc4ncsc43)C2)c1 + water (O) = C#Cc1cccc(CC2CCCC(CC3CSc4ncsc43)C2)c1 + nitric acid (O[N+](=O)[O-]) | reverse of the nitration of the aromatic ring with nitric acid | 25.1 | 23.3 |
| C=Cc1cccc(CC2CCCC(CC3CSc4ncsc43)C2)c1 = C#Cc1cccc(CC2CCCC(CC3CSc4ncsc43)C2)c1 + hydrogen ([H][H]) | reverse of the hydrogenation of the C#C bond to C=C | 40.0 | 31.8 |
| C#Cc1cccc(CC2CCCC(Cl)(CC3CSc4ncsc43)C2)c1 + hydrogen chloride (Cl) = C#Cc1cccc(CC2CCCC(CC3CSc4ncsc43)C2)c1 + chlorine (ClCl) | reverse of the chlorination of a saturated carbon | 33.1 | 32.4 |
| C#Cc1cccc(CC2CCCC(C)C2)c1 + CC1CSc2ncsc21 = C#Cc1cccc(CC2CCCC(CC3CSc4ncsc43)C2)c1 + methane (C) | reverse of the exchange of groups with methane | -3.2 | 1.0 |
| C#Cc1cccc(C)c1 + CC1CCCC(CC2CSc3ncsc32)C1 = C#Cc1cccc(CC2CCCC(CC3CSc4ncsc43)C2)c1 + methane (C) | reverse of the exchange of groups with methane | -3.9 | 0.9 |
| C#Cc1cccc(CC2CCCC(CC3CS(=O)c4ncsc43)C2)c1 + water (O) = C#Cc1cccc(CC2CCCC(CC3CSc4ncsc43)C2)c1 + hydrogen peroxide (OO) | reverse of the oxidation of the sulfur atom with hydrogen peroxide | 48.2 | 47.4 |
| C#Cc1cccc(CC2CCCC(CC3CSc4ncsc43)C2Cl)c1 + hydrogen chloride (Cl) = C#Cc1cccc(CC2CCCC(CC3CSc4ncsc43)C2)c1 + chlorine (ClCl) | reverse of the chlorination of a saturated carbon | 32.3 | 31.7 |
| C#Cc1cccc(CC2CCCC(CC3CSc4ncsc43)C2)c1Cl + hydrogen chloride (Cl) = C#Cc1cccc(CC2CCCC(CC3CSc4ncsc43)C2)c1 + chlorine (ClCl) | reverse of the chlorination of the aromatic ring | 25.7 | 25.3 |
| C#Cc1cc(S(=O)(=O)c2nncs2)ccc1Cl + hydrogen chloride (Cl) = C#Cc1cccc(S(=O)(=O)c2nncs2)c1 + chlorine (ClCl) | reverse of the chlorination of the aromatic ring | 27.7 | 27.0 |
| C=Cc1cccc(S(=O)(=O)c2nncs2)c1 = C#Cc1cccc(S(=O)(=O)c2nncs2)c1 + hydrogen ([H][H]) | reverse of the hydrogenation of the C#C bond to C=C | 41.8 | 33.1 |
| C#Cc1ccc(Cl)c(S(=O)(=O)c2nncs2)c1 + hydrogen chloride (Cl) = C#Cc1cccc(S(=O)(=O)c2nncs2)c1 + chlorine (ClCl) | reverse of the chlorination of the aromatic ring | 25.2 | 24.4 |
| C#Cc1cccc(S(=O)(=O)c2nncs2)c1[N+](=O)[O-] + water (O) = C#Cc1cccc(S(=O)(=O)c2nncs2)c1 + nitric acid (O[N+](=O)[O-]) | reverse of the nitration of the aromatic ring with nitric acid | 19.9 | 18.2 |
| C#Cc1ccc([N+](=O)[O-])c(S(=O)(=O)c2nncs2)c1 + water (O) = C#Cc1cccc(S(=O)(=O)c2nncs2)c1 + nitric acid (O[N+](=O)[O-]) | reverse of the nitration of the aromatic ring with nitric acid | 21.7 | 20.1 |
| acetylene (C#C) + Cc1cccc(S(=O)(=O)c2nncs2)c1 = C#Cc1cccc(S(=O)(=O)c2nncs2)c1 + methane (C) | reverse of the exchange of groups with methane | -6.7 | -5.9 |
| C#Cc1cc(Cl)cc(S(N)(=O)=O)c1 + hydrogen chloride (Cl) = C#Cc1cccc(S(N)(=O)=O)c1 + chlorine (ClCl) | reverse of the chlorination of the aromatic ring | 28.1 | 27.5 |
| C=Cc1cccc(S(N)(=O)=O)c1 = C#Cc1cccc(S(N)(=O)=O)c1 + hydrogen ([H][H]) | reverse of the hydrogenation of the C#C bond to C=C | 41.5 | 32.5 |
| C#Cc1cccc(S(N)(=O)=O)c1[N+](=O)[O-] + water (O) = C#Cc1cccc(S(N)(=O)=O)c1 + nitric acid (O[N+](=O)[O-]) | reverse of the nitration of the aromatic ring with nitric acid | 22.4 | 20.1 |
| C#Cc1cc(S(N)(=O)=O)ccc1[N+](=O)[O-] + water (O) = C#Cc1cccc(S(N)(=O)=O)c1 + nitric acid (O[N+](=O)[O-]) | reverse of the nitration of the aromatic ring with nitric acid | 23.7 | 22.2 |
| acetylene (C#C) + Cc1cccc(S(N)(=O)=O)c1 = C#Cc1cccc(S(N)(=O)=O)c1 + methane (C) | reverse of the exchange of groups with methane | -7.1 | -6.7 |
| C#Cc1cc(S(N)(=O)=O)ccc1Cl + hydrogen chloride (Cl) = C#Cc1cccc(S(N)(=O)=O)c1 + chlorine (ClCl) | reverse of the chlorination of the aromatic ring | 27.8 | 27.3 |
| C#Cc1ccc([N+](=O)[O-])c2c1CCCC2 + water (O) = C#Cc1cccc2c1CCCC2 + nitric acid (O[N+](=O)[O-]) | reverse of the nitration of the aromatic ring with nitric acid | 28.1 | 26.6 |
| acetylene (C#C) + Cc1cccc2c1CCCC2 = C#Cc1cccc2c1CCCC2 + methane (C) | reverse of the exchange of groups with methane | -9.1 | -9.1 |
| C#Cc1cc(Cl)cc2c1CCCC2 + hydrogen chloride (Cl) = C#Cc1cccc2c1CCCC2 + chlorine (ClCl) | reverse of the chlorination of the aromatic ring | 29.3 | 28.9 |
| C#Cc1c([N+](=O)[O-])ccc2c1CCCC2 + water (O) = C#Cc1cccc2c1CCCC2 + nitric acid (O[N+](=O)[O-]) | reverse of the nitration of the aromatic ring with nitric acid | 26.2 | 24.8 |
| C=Cc1cccc2c1CCCC2 = C#Cc1cccc2c1CCCC2 + hydrogen ([H][H]) | reverse of the hydrogenation of the C#C bond to C=C | 38.8 | 29.8 |
| C#Cc1cccc2c1C(Cl)CCC2 + hydrogen chloride (Cl) = C#Cc1cccc2c1CCCC2 + chlorine (ClCl) | reverse of the chlorination of a saturated carbon | 30.3 | 29.5 |
| C#Cc1c(Cl)ccc2c1CCCC2 + hydrogen chloride (Cl) = C#Cc1cccc2c1CCCC2 + chlorine (ClCl) | reverse of the chlorination of the aromatic ring | 28.5 | 28.0 |
| C#Cc1cccc2c1CCC(Cl)C2 + hydrogen chloride (Cl) = C#Cc1cccc2c1CCCC2 + chlorine (ClCl) | reverse of the chlorination of a saturated carbon | 31.8 | 31.3 |
| acetylene (C#C) + COc1ncn(CCc2cc3cccc(C)c3cn2)n1 = C#Cc1cccc2cc(CCn3cnc(OC)n3)ncc12 + methane (C) | reverse of the exchange of groups with methane | -8.0 | -7.8 |
| C#Cc1cccc2c([N+](=O)[O-])c(CCn3cnc(OC)n3)ncc12 + water (O) = C#Cc1cccc2cc(CCn3cnc(OC)n3)ncc12 + nitric acid (O[N+](=O)[O-]) | reverse of the nitration of the aromatic ring with nitric acid | 24.7 | 22.6 |
| C#Cc1cccc2cc(CCn3cnc(OCCl)n3)ncc12 + hydrogen chloride (Cl) = C#Cc1cccc2cc(CCn3cnc(OC)n3)ncc12 + chlorine (ClCl) | reverse of the chlorination of a saturated carbon | 31.0 | 29.5 |
| C#Cc1c(Cl)ccc2cc(CCn3cnc(OC)n3)ncc12 + hydrogen chloride (Cl) = C#Cc1cccc2cc(CCn3cnc(OC)n3)ncc12 + chlorine (ClCl) | reverse of the chlorination of the aromatic ring | 28.1 | 27.4 |
| C=Cc1cccc2cc(CCn3cnc(OC)n3)ncc12 = C#Cc1cccc2cc(CCn3cnc(OC)n3)ncc12 + hydrogen ([H][H]) | reverse of the hydrogenation of the C#C bond to C=C | 39.3 | 30.4 |
| C#Cc1cc([N+](=O)[O-])cc2cc(CCn3cnc(OC)n3)ncc12 + water (O) = C#Cc1cccc2cc(CCn3cnc(OC)n3)ncc12 + nitric acid (O[N+](=O)[O-]) | reverse of the nitration of the aromatic ring with nitric acid | 28.6 | 26.9 |
| C#Cc1cccc2cc(CCn3cnc(OC)n3)nc(Cl)c12 + hydrogen chloride (Cl) = C#Cc1cccc2cc(CCn3cnc(OC)n3)ncc12 + chlorine (ClCl) | reverse of the chlorination of the aromatic ring | 25.3 | 24.5 |